## Geometry, computed (isolated molecules, Å, at the energy minimum)

### CC(=O)N[C@H](C(=O)N[C@]1(Br)CCCCN1)C(F)F, C10H16BrF2N3O2

34
C10H16BrF2N3O2
C 2.3923 3.3155 1.3660
C 2.0543 2.3059 0.3047
O 1.2453 2.5402 -0.5854
N 2.6756 1.1073 0.4002
C 2.5131 0.0756 -0.5993
C 1.2605 -0.7885 -0.4070
O 1.3262 -2.0021 -0.3299
N 0.1152 -0.0608 -0.3663
C -1.1831 -0.6108 -0.4476
Br -1.3979 -1.0673 -2.5872
C -2.2470 0.4430 -0.2191
C -3.6517 -0.1394 -0.2737
C -3.7456 -1.3755 0.6136
C -2.6740 -2.3797 0.2273
N -1.3572 -1.7587 0.2871
C 3.7511 -0.7981 -0.6176
F 4.7913 -0.0933 -1.1267
F 4.0925 -1.1308 0.6571
H 3.2376 3.0190 1.9816
H 2.6088 4.2623 0.8789
H 1.5183 3.4571 1.9986
H 3.2901 0.9181 1.1726
H 2.4260 0.5597 -1.5752
H 0.2082 0.9188 -0.6250
H -2.0509 0.8468 0.7792
H -2.1150 1.2432 -0.9447
H -3.8868 -0.4069 -1.3039
H -4.3677 0.6185 0.0430
H -4.7270 -1.8398 0.5189
H -3.6105 -1.0941 1.6601
H -2.8622 -2.7552 -0.7850
H -2.6652 -3.2246 0.9127
H -0.5786 -2.3959 0.1812
H 3.6140 -1.7097 -1.1892

Rotational constants (GHz): 0.504, 0.192, 0.175

### NC(=O)[C@H]1CCCCCOC1, C8H15NO2

26
C8H15NO2
N -1.1574 -2.6134 0.9487
C -1.5493 -2.1612 -0.2696
O -2.4913 -2.6362 -0.8778
C -0.7481 -0.9838 -0.8091
C -1.3444 0.2951 -0.2141
C -0.8324 1.6190 -0.7745
C 0.6364 1.9870 -0.5184
C 1.1716 1.6399 0.8763
C 1.8870 0.3008 0.9939
O 1.0832 -0.8533 0.8048
C 0.7490 -1.1402 -0.5493
H -0.3961 -2.1788 1.4409
H -1.6826 -3.3566 1.3700
H -0.9117 -0.9938 -1.8883
H -2.4224 0.2554 -0.3794
H -1.1978 0.2721 0.8669
H -1.0242 1.6564 -1.8496
H -1.4514 2.4024 -0.3310
H 1.2851 1.5386 -1.2728
H 0.7255 3.0637 -0.6689
H 1.9115 2.3889 1.1693
H 0.3719 1.6935 1.6182
H 2.7221 0.2734 0.2847
H 2.2994 0.1988 1.9970
H 1.3182 -0.4970 -1.2183
H 1.0486 -2.1709 -0.7493

Rotational constants (GHz): 1.898, 0.803, 0.643

### C=CN(C(=O)O)c1ccncc1, C8H8N2O2

20
C8H8N2O2
C 1.3584 2.0827 -0.7431
C 0.0297 2.0194 -0.6644
N -0.6951 0.8775 -0.2859
C -2.0652 0.9462 -0.2780
O -2.7140 1.9168 -0.5816
O -2.6092 -0.2216 0.1198
C -0.0022 -0.3088 0.1002
C 0.5501 -0.4113 1.3679
C 1.2343 -1.5764 1.6922
N 1.3939 -2.6020 0.8522
C 0.8591 -2.4789 -0.3644
C 0.1594 -1.3565 -0.7922
H 1.9986 1.2433 -0.5180
H 1.8160 3.0103 -1.0453
H -0.6127 2.8552 -0.8930
H -3.5614 -0.0760 0.0986
H 0.4458 0.3940 2.0803
H 1.6723 -1.6931 2.6746
H 0.9976 -3.3189 -1.0322
H -0.2557 -1.3018 -1.7878

Rotational constants (GHz): 1.635, 0.722, 0.594

### CNCOC(=O)[C@]12NCCC[C@H](Cl)C[C@H]1CCCN2, C13H24ClN3O2

43
C13H24ClN3O2
C 1.4814 2.8970 -2.6339
N 2.6404 2.1876 -2.1173
C 2.5225 0.7845 -2.0839
O 1.4244 0.2740 -1.2456
C 1.6515 0.3503 0.0719
O 2.6497 0.8350 0.5480
C 0.5250 -0.2888 0.9191
N 0.8508 -1.7114 0.9562
C 0.6154 -2.5943 -0.1791
C -0.7595 -3.2658 -0.3196
C -1.8664 -2.4362 -0.9775
C -2.7173 -1.6274 -0.0099
Cl -3.7994 -0.5600 -0.9905
C -1.9590 -0.7828 0.9974
C -0.8669 0.0922 0.3736
C -1.1259 1.5854 0.5977
C -0.9665 1.9604 2.0645
C 0.4155 1.5569 2.5406
N 0.6265 0.1275 2.3050
H 1.2953 2.5735 -3.6574
H 0.5678 2.7338 -2.0544
H 1.6954 3.9625 -2.6536
H 2.9373 2.5369 -1.2183
H 3.4403 0.3392 -1.7137
H 2.2672 0.4030 -3.0684
H 0.4784 -2.0910 1.8158
H 0.8465 -2.0487 -1.0936
H 1.3552 -3.3938 -0.1024
H -0.6014 -4.1500 -0.9407
H -1.0838 -3.6430 0.6554
H -2.5413 -3.0925 -1.5274
H -1.4257 -1.7683 -1.7193
H -3.4001 -2.2895 0.5201
H -1.5268 -1.4591 1.7369
H -2.6818 -0.1732 1.5387
H -0.8486 -0.0771 -0.7018
H -0.4155 2.1697 0.0032
H -2.1233 1.8291 0.2301
H -1.1053 3.0334 2.2009
H -1.7196 1.4530 2.6704
H 0.5209 1.7277 3.6113
H 1.1708 2.1678 2.0316
H 1.5557 -0.1275 2.6202

Rotational constants (GHz): 0.434, 0.252, 0.247